## Enthalpies of homolysis, computed (gas phase, 298.15 K, some bonds left out, ±2 kJ/mol)

### CS(=O)(=O)c1nc(C(F)(F)F)co1

bond	radicals formed	enthalpy of homolysis (kJ/mol)
C-H	CS(=O)(=O)c1nc(C(F)(F)F)[c]o1 + hydrogen atom ([H])	517.2
C-F	CS(=O)(=O)c1nc([C](F)F)co1 + fluorine atom ([F])	505.9
C-C	CS(=O)(=O)c1n[c]co1 + F[C](F)F	479.0
C-H	[CH2]S(=O)(=O)c1nc(C(F)(F)F)co1 + hydrogen atom ([H])	441.0
C-S	C[S](=O)=O + FC(F)(F)c1co[c]n1	337.6
C-S	methyl radical ([CH3]) + O=[S](=O)c1nc(C(F)(F)F)co1	322.5

### CC(=O)OCSCBr

bond	radicals formed	enthalpy of homolysis (kJ/mol)
C-H	[CH2]C(=O)OCSCBr + hydrogen atom ([H])	416.2
C-O	acetyl radical (C[C]=O) + [O]CSCBr	410.4
C-H	CC(=O)O[CH]SCBr + hydrogen atom ([H])	400.2
C-H	CC(=O)OCS[CH]Br + hydrogen atom ([H])	399.2
C-C	methyl radical ([CH3]) + O=[C]OCSCBr	396.8
C-O	CC([O])=O + [CH2]SCBr	342.3
C-S	[CH2]OC(C)=O + [S]CBr	311.4
C-S	CC(=O)OC[S] + [CH2]Br	304.1
C-Br	[CH2]SCOC(C)=O + bromine atom ([Br])	265.3

### C[Si](C)(C)C=CC1CC1

bond	radicals formed	enthalpy of homolysis (kJ/mol)
C-H	C[Si](C)(C)C=CC1[CH]C1 + hydrogen atom ([H])	450.8
C-C	[CH]=C[Si](C)(C)C + [CH]1CC1	447.0
C-H	C[Si](C)(C)C=[C]C1CC1 + hydrogen atom ([H])	436.9
C-H	C[Si](C)(C)[C]=CC1CC1 + hydrogen atom ([H])	427.5
C-Si	C[Si](C)C + [CH]=CC1CC1	424.6
C-H	[CH2][Si](C)(C)C=CC1CC1 + hydrogen atom ([H])	422.8
C-H	C[Si](C)(C)C=C[C]1CC1 + hydrogen atom ([H])	394.1
C-Si	methyl radical ([CH3]) + C[Si](C)C=CC1CC1	381.0

### FC(F)(F)ON=Cc1ccccc1

bond	radicals formed	enthalpy of homolysis (kJ/mol)
C-F	fluorine atom ([F]) + F[C](F)ON=Cc1ccccc1	537.8
C-C	[CH]=NOC(F)(F)F + phenyl radical ([c]1ccccc1)	476.8
C-H	FC(F)(F)ON=Cc1[c]cccc1 + hydrogen atom ([H])	474.1
C-H	FC(F)(F)ON=Cc1cc[c]cc1 + hydrogen atom ([H])	473.1
C-H	FC(F)(F)ON=Cc1c[c]ccc1 + hydrogen atom ([H])	473.1
C-O	F[C](F)F + [O]N=Cc1ccccc1	330.7
N-O	[O]C(F)(F)F + [N]=Cc1ccccc1	266.5

### CC(=O)c1cccc(NCF)c1

bond	radicals formed	enthalpy of homolysis (kJ/mol)
C-H	CC(=O)c1cc[c]c(NCF)c1 + hydrogen atom ([H])	472.8
C-H	CC(=O)c1[c]ccc(NCF)c1 + hydrogen atom ([H])	472.4
C-H	CC(=O)c1c[c]cc(NCF)c1 + hydrogen atom ([H])	471.9
C-H	CC(=O)c1[c]c(NCF)ccc1 + hydrogen atom ([H])	470.5
C-F	[CH2]Nc1cccc(C(C)=O)c1 + fluorine atom ([F])	456.5
C-N	CC(=O)c1c[c]ccc1 + [NH]CF	428.4
C-H	CC(=O)c1cccc(N[CH]F)c1 + hydrogen atom ([H])	412.5
C-C	acetyl radical (C[C]=O) + FCNc1c[c]ccc1	410.4
C-H	[CH2]C(=O)c1cccc(NCF)c1 + hydrogen atom ([H])	404.2
N-H	CC(=O)c1cccc([N]CF)c1 + hydrogen atom ([H])	387.6
C-C	methyl radical ([CH3]) + O=[C]c1cccc(NCF)c1	356.7
C-N	CC(=O)c1cccc([NH])c1 + [CH2]F	339.9

### CS(=O)(=O)CC=S

bond	radicals formed	enthalpy of homolysis (kJ/mol)
C-H	[CH2]S(=O)(=O)CC=S + hydrogen atom ([H])	438.4
C-H	CS(=O)(=O)C[C]=S + hydrogen atom ([H])	386.7
C-C	[CH2]S(C)(=O)=O + [CH]=S	362.0
C-H	CS(=O)(=O)[CH]C=S + hydrogen atom ([H])	353.1
C-S	methyl radical ([CH3]) + O=[S](=O)CC=S	306.2
C-S	C[S](=O)=O + [CH2]C=S	212.7

### CN(C)CNC(=O)C(N)Br

bond	radicals formed	enthalpy of homolysis (kJ/mol)
N-H	CN(C)C[N]C(=O)C(N)Br + hydrogen atom ([H])	448.6
N-H	CN(C)CNC(=O)C([NH])Br + hydrogen atom ([H])	435.9
C-N	CN(C)C[NH] + NC(Br)[C]=O	422.0
C-H	CN(C)[CH]NC(=O)C(N)Br + hydrogen atom ([H])	390.1
C-H	[CH2]N(C)CNC(=O)C(N)Br + hydrogen atom ([H])	389.1
C-N	[CH2]N(C)C + [NH]C(=O)C(N)Br	384.0
C-H	CN(C)CNC(=O)[C](N)Br + hydrogen atom ([H])	361.0
C-N	CN(C)CNC(=O)[CH]Br + amino radical ([NH2])	356.7
C-C	CN(C)CN[C]=O + N[CH]Br	353.3
C-N	methyl radical ([CH3]) + C[N]CNC(=O)C(N)Br	334.4
C-N	C[N]C + [CH2]NC(=O)C(N)Br	319.1
C-Br	CN(C)CNC(=O)[CH]N + bromine atom ([Br])	237.3

### O=[N+]([O-])c1cccc2ncc(OC(F)(F)F)cc12

bond	radicals formed	enthalpy of homolysis (kJ/mol)
C-F	O=[N+]([O-])c1cccc2ncc(O[C](F)F)cc12 + fluorine atom ([F])	531.2
C-H	O=[N+]([O-])c1cc[c]c2ncc(OC(F)(F)F)cc12 + hydrogen atom ([H])	484.0
C-H	O=[N+]([O-])c1[c]ccc2ncc(OC(F)(F)F)cc12 + hydrogen atom ([H])	482.4
C-H	O=[N+]([O-])c1c[c]cc2ncc(OC(F)(F)F)cc12 + hydrogen atom ([H])	477.3
C-H	O=[N+]([O-])c1cccc2ncc(OC(F)(F)F)[c]c12 + hydrogen atom ([H])	472.5
C-O	O=[N+]([O-])c1cccc2nc[c]cc12 + [O]C(F)(F)F	457.6
C-H	O=[N+]([O-])c1cccc2n[c]c(OC(F)(F)F)cc12 + hydrogen atom ([H])	449.1
C-O	[O]c1cnc2cccc([N+](=O)[O-])c2c1 + F[C](F)F	339.9